**Conformers (calculated, gas phase, atoms numbered as in the SMILES, hydrogens last, machine-learned potential, ±0.4 kJ/mol)**

CCO[C@@H]1CC[C@@H]2[C@H](C1)C[C@]2(/C=N/OP(C)C)CN

conformer  shape                                                                                                    relative energy (kJ/mol)
1          C1-C2-O3-C4 169°; C2-O3-C4-C5 -173°; C10-C11-C12-N13 -125°; C12-N13-O14-P15 178°; N13-O14-P15-C16 -51°   0.00
2          C1-C2-O3-C4 179°; C2-O3-C4-C5 -157°; C10-C11-C12-N13 -139°; C12-N13-O14-P15 176°; N13-O14-P15-C16 50°    3.81
3          C1-C2-O3-C4 -179°; C2-O3-C4-C5 -156°; C10-C11-C12-N13 -16°; C12-N13-O14-P15 -179°; N13-O14-P15-C16 51°   6.20
4          C1-C2-O3-C4 63°; C2-O3-C4-C5 -179°; C10-C11-C12-N13 118°; C12-N13-O14-P15 177°; N13-O14-P15-C16 -51°     9.25
5          C1-C2-O3-C4 174°; C2-O3-C4-C5 -170°; C10-C11-C12-N13 -16°; C12-N13-O14-P15 -180°; N13-O14-P15-C16 -176°  14.10

CCO[C@@H]1CC[C@@H]2[C@@H](N(C)C)[C@H]3N(C(C)C)CNC[C@@]213

conformer  shape                                                                                                                                                                                             relative energy (kJ/mol)
1          C1-C2-O3-C4 -178°; C2-O3-C4-C5 -74°; C7-C8-N9-C10 55°; C12-N13-C14-C15 167°                                                                                                                       0.00
2          C1-C2-O3-C4 -78°; C2-O3-C4-C5 -127°; C7-C8-N9-C10 53°; C12-N13-C14-C15 -56°; C8 on C12 equatorial; C14 on N13 equatorial; C4 on C20 axial; C7 on C20 equatorial; hydrogen bond N18-H···O3 2.21 Å  1.51
3          C1-C2-O3-C4 -178°; C2-O3-C4-C5 -74°; C7-C8-N9-C10 -73°; C12-N13-C14-C15 -47°                                                                                                                      2.70
4          C1-C2-O3-C4 -175°; C2-O3-C4-C5 -71°; C7-C8-N9-C10 -162°; C12-N13-C14-C15 167°                                                                                                                     7.96
5          C1-C2-O3-C4 71°; C2-O3-C4-C5 -105°; C7-C8-N9-C10 -73°; C12-N13-C14-C15 -47°                                                                                                                       8.13

CCO[C@@H]1CC[C@@H]2[C@H](N(C)C)[C@@H]3N(C(C)C)CNC[C@]231

conformer  shape                                                                                                                                                relative energy (kJ/mol)
1          C1-C2-O3-C4 -177°; C2-O3-C4-C5 -71°; C7-C8-N9-C10 -177°; C12-N13-C14-C15 -158°                                                                       0.00
2          C1-C2-O3-C4 -74°; C2-O3-C4-C5 -69°; C7-C8-N9-C10 64°; C12-N13-C14-C15 -70°                                                                           6.44
3          C1-C2-O3-C4 69°; C2-O3-C4-C5 -97°; C7-C8-N9-C10 63°; C12-N13-C14-C15 74°                                                                             7.02
4          C1-C2-O3-C4 178°; C2-O3-C4-C5 -160°; C7-C8-N9-C10 64°; C12-N13-C14-C15 65°                                                                           9.08
5          C1-C2-O3-C4 75°; C2-O3-C4-C5 -90°; C7-C8-N9-C10 63°; C12-N13-C14-C15 -79°; C8 on C12 axial; C14 on N13 axial; C4 on C20 axial; C7 on C20 equatorial  12.20

CCO[C@@H]1CC[C@@H]2[C@@H]1CCC[C@@H]2S(=O)(=O)[C@@H](C)Oc1csnn1

conformer  shape                                                                                                                                                               relative energy (kJ/mol)
1          C1-C2-O3-C4 -179°; C2-O3-C4-C5 -79°; C11-C12-S13-O14 156°; C12-S13-C16-C17 71°; S13-C16-O18-C19 87°; C6 on C7 equatorial; C4 on C8 equatorial; S13 on C12 axial     0.00
2          C1-C2-O3-C4 -84°; C2-O3-C4-C5 -84°; C11-C12-S13-O14 -135°; C12-S13-C16-C17 -62°; S13-C16-O18-C19 92°; C6 on C7 equatorial; C4 on C8 equatorial; S13 on C12 axial    2.20
3          C1-C2-O3-C4 178°; C2-O3-C4-C5 -79°; C11-C12-S13-O14 40°; C12-S13-C16-C17 -171°; S13-C16-O18-C19 151°; C6 on C7 equatorial; C4 on C8 equatorial; S13 on C12 axial    4.38
4          C1-C2-O3-C4 -176°; C2-O3-C4-C5 -148°; C11-C12-S13-O14 159°; C12-S13-C16-C17 -86°; S13-C16-O18-C19 138°; C6 on C7 equatorial; C4 on C8 equatorial; S13 on C12 axial  8.74
5          C1-C2-O3-C4 180°; C2-O3-C4-C5 -79°; C11-C12-S13-O14 160°; C12-S13-C16-C17 -89°; S13-C16-O18-C19 147°; C6 on C7 equatorial; C4 on C8 equatorial; S13 on C12 axial    14.05

CCO[C@@H]1CC[C@@H]2[C@@H]1CCC[C@@H]2S(=O)(=O)[C@H](C)Oc1csnn1

conformer  shape                                                                                                                                                                relative energy (kJ/mol)
1          C1-C2-O3-C4 179°; C2-O3-C4-C5 -80°; C11-C12-S13-O14 -69°; C12-S13-C16-C17 173°; S13-C16-O18-C19 -154°; C6 on C7 equatorial; C4 on C8 equatorial; S13 on C12 axial    0.00
2          C1-C2-O3-C4 -177°; C2-O3-C4-C5 -147°; C11-C12-S13-O14 -68°; C12-S13-C16-C17 173°; S13-C16-O18-C19 -155°; C6 on C7 equatorial; C4 on C8 equatorial; S13 on C12 axial  3.64
3          C1-C2-O3-C4 -179°; C2-O3-C4-C5 -77°; C11-C12-S13-O14 -60°; C12-S13-C16-C17 -112°; S13-C16-O18-C19 -77°; C6 on C7 equatorial; C4 on C8 equatorial; S13 on C12 axial   4.16
4          C1-C2-O3-C4 180°; C2-O3-C4-C5 -81°; C11-C12-S13-O14 13°; C12-S13-C16-C17 68°; S13-C16-O18-C19 -129°; C6 on C7 equatorial; C4 on C8 equatorial; S13 on C12 axial      7.86
5          C1-C2-O3-C4 -83°; C2-O3-C4-C5 -80°; C11-C12-S13-O14 -60°; C12-S13-C16-C17 -111°; S13-C16-O18-C19 -77°; C6 on C7 equatorial; C4 on C8 equatorial; S13 on C12 axial    9.37

CCO[C@@H]1CC[C@@H]2[C@H]1CCC[C@@H]2S(=O)(=O)[C@@H](C)Oc1csnn1

conformer  shape                                                                                                   relative energy (kJ/mol)
1          C1-C2-O3-C4 -175°; C2-O3-C4-C5 -70°; C11-C12-S13-O14 -60°; C12-S13-C16-C17 -174°; S13-C16-O18-C19 146°  0.00
2          C1-C2-O3-C4 -179°; C2-O3-C4-C5 -80°; C11-C12-S13-O14 180°; C12-S13-C16-C17 89°; S13-C16-O18-C19 82°     9.04
3          C1-C2-O3-C4 71°; C2-O3-C4-C5 -174°; C11-C12-S13-O14 -43°; C12-S13-C16-C17 91°; S13-C16-O18-C19 82°      9.80
4          C1-C2-O3-C4 -179°; C2-O3-C4-C5 -165°; C11-C12-S13-O14 177°; C12-S13-C16-C17 164°; S13-C16-O18-C19 157°  14.31
5          C1-C2-O3-C4 -83°; C2-O3-C4-C5 -82°; C11-C12-S13-O14 57°; C12-S13-C16-C17 84°; S13-C16-O18-C19 85°       16.92